# Calculated bond dissociation enthalpies (isolated molecules, 298.15 K, some bonds left out, machine-learned potential, ±0.02 eV)

## O=C(O)CCO

bond  radicals formed                        bond dissociation enthalpy (eV)
O-H   [O]C(=O)CCO + hydrogen atom, [H]       4.825
C-O   O=[C]CCO + hydroxyl radical, [OH]      4.789
O-H   [O]CCC(=O)O + hydrogen atom, [H]       4.670
C-H   O=C(O)[CH]CO + hydrogen atom, [H]      4.176
C-O   [CH2]CC(=O)O + hydroxyl radical, [OH]  4.173
C-C   O=[C]O + [CH2]CO                       4.132
C-H   O=C(O)C[CH]O + hydrogen atom, [H]      4.124
C-C   [CH2]C(=O)O + [CH2]O                   3.696

## CN(CC(F)(F)F)C(=O)CF

bond  radicals formed                                bond dissociation enthalpy (eV)
C-F   CN(C[C](F)F)C(=O)CF + fluorine atom, [F]       5.533
C-F   [CH2]C(=O)N(C)CC(F)(F)F + fluorine atom, [F]   4.565
C-H   CN([CH]C(F)(F)F)C(=O)CF + hydrogen atom, [H]   4.154
C-H   CN(CC(F)(F)F)C(=O)[CH]F + hydrogen atom, [H]   4.109
C-H   [CH2]N(CC(F)(F)F)C(=O)CF + hydrogen atom, [H]  4.104
C-C   [CH2]N(C)C(=O)CF + F[C](F)F                    3.960
C-N   methyl radical, [CH3] + O=C(CF)[N]CC(F)(F)F    3.942
C-N   C[N]C(=O)CF + [CH2]C(F)(F)F                    3.925
C-N   C[N]CC(F)(F)F + O=[C]CF                        3.924
C-C   CN([C]=O)CC(F)(F)F + [CH2]F                    3.664

## Fc1ccc(S)cc1

bond  radicals formed                       bond dissociation enthalpy (eV)
C-F   fluorine atom, [F] + Sc1cc[c]cc1      5.478
C-H   Fc1[c]cc(S)cc1 + hydrogen atom, [H]   4.993
C-H   Fc1c[c]c(S)cc1 + hydrogen atom, [H]   4.901
C-S   Fc1cc[c]cc1 + sulfanyl radical, [SH]  3.800
S-H   Fc1ccc([S])cc1 + hydrogen atom, [H]   3.441

## NCCCCCCS

bond  radicals formed                       bond dissociation enthalpy (eV)
N-H   [NH]CCCCCCS + hydrogen atom, [H]      4.321
C-H   NC[CH]CCCCS + hydrogen atom, [H]      4.302
C-H   NCCC[CH]CCS + hydrogen atom, [H]      4.297
C-H   NCC[CH]CCCS + hydrogen atom, [H]      4.296
C-H   NCCCC[CH]CS + hydrogen atom, [H]      4.230
C-H   NCCCCC[CH]S + hydrogen atom, [H]      4.091
C-H   N[CH]CCCCCS + hydrogen atom, [H]      4.021
C-C   [CH2]CN + [CH2]CCCS                   3.852
C-C   [CH2]CCN + [CH2]CCS                   3.839
C-C   [CH2]CCCN + [CH2]CS                   3.820
S-H   NCCCCCC[S] + hydrogen atom, [H]       3.758
C-N   amino radical, [NH2] + [CH2]CCCCCS    3.698
C-C   [CH2]CCCCN + [CH2]S                   3.604
C-C   [CH2]N + [CH2]CCCCS                   3.541
C-S   [CH2]CCCCCN + sulfanyl radical, [SH]  3.250

## C#CCC=CC=CC#N

bond  radicals formed                        bond dissociation enthalpy (eV)
C-C   [CH]=CC=CCC#C + [C]#N                  5.818
C-H   [C]#CCC=CC=CC#N + hydrogen atom, [H]   5.799
C-C   [CH]=CCC#C + [CH]=CC#N                 5.265
C-H   C#CC[C]=CC=CC#N + hydrogen atom, [H]   4.783
C-H   C#CCC=CC=[C]C#N + hydrogen atom, [H]   4.672
C-H   C#CCC=C[C]=CC#N + hydrogen atom, [H]   4.563
C-C   [C]#C + [CH2]C=CC=CC#N                 4.484
C-H   C#CCC=[C]C=CC#N + hydrogen atom, [H]   4.380
C-C   C#C[CH2] + [CH]=CC=CC#N                3.946
C-H   C#C[CH]C=CC=CC#N + hydrogen atom, [H]  3.219

## COCCO[N+](=O)[O-]

bond  radicals formed                              bond dissociation enthalpy (eV)
C-H   [CH2]OCCO[N+](=O)[O-] + hydrogen atom, [H]   4.201
C-H   CO[CH]CO[N+](=O)[O-] + hydrogen atom, [H]    4.033
C-C   [CH2]OC + [CH2]O[N+](=O)[O-]                 3.734
C-O   methoxy radical, C[O] + [CH2]CO[N+](=O)[O-]  3.700
C-O   methyl radical, [CH3] + [O]CCO[N+](=O)[O-]   3.675
C-O   [CH2]COC + [O][N+](=O)[O-]                   3.582
N-O   COCC[O] + O=[N+][O-]                         1.769

## C=Cc1cccc(OCCC)c1

bond  radicals formed                               bond dissociation enthalpy (eV)
C-C   vinyl radical, [CH]=C + CCCOc1c[c]ccc1        5.012
C-H   C=Cc1[c]ccc(OCCC)c1 + hydrogen atom, [H]      4.906
C-H   C=Cc1cc[c]c(OCCC)c1 + hydrogen atom, [H]      4.897
C-H   C=Cc1c[c]cc(OCCC)c1 + hydrogen atom, [H]      4.871
C-H   C=Cc1[c]c(OCCC)ccc1 + hydrogen atom, [H]      4.859
C-H   [CH]=Cc1cccc(OCCC)c1 + hydrogen atom, [H]     4.798
C-H   C=[C]c1cccc(OCCC)c1 + hydrogen atom, [H]      4.473
C-O   C=Cc1c[c]ccc1 + CCC[O]                        4.421
C-H   [CH2]CCOc1cccc(C=C)c1 + hydrogen atom, [H]    4.406
C-H   C=Cc1cccc(OC[CH]C)c1 + hydrogen atom, [H]     4.331
C-H   C=Cc1cccc(O[CH]CC)c1 + hydrogen atom, [H]     4.184
C-C   [CH2]COc1cccc(C=C)c1 + methyl radical, [CH3]  3.930
C-C   [CH2]Oc1cccc(C=C)c1 + ethyl radical, [CH2]C   3.803
C-O   C=Cc1cccc([O])c1 + [CH2]CC                    2.949

## N#CCC(=O)F

bond  radicals formed                     bond dissociation enthalpy (eV)
C-F   N#CC[C]=O + fluorine atom, [F]      5.178
C-C   [C]#N + [CH2]C(=O)F                 4.760
C-H   N#C[CH]C(=O)F + hydrogen atom, [H]  3.919
C-C   [CH2]C#N + O=[C]F                   3.589